Acidities of CC(C)(C)C(N)C(=O)OCCl (computed, isolated molecules, 298.15 K, machine-learned potential, ±2 kJ/mol)

ion formed,atom,deprotonation enthalpy (kJ/mol)
CC(C)(C)[C-](N)C(=O)OCCl,C,1510.5
CC(C)(C)C([NH-])C(=O)OCCl,N,1582.3